Enthalpies of isomers (calculated, isolated molecules, 298.15 K)

C5H6O4S (±1.9 kJ/mol):

isomer: ΔH relative to the lowest isomer listed (kJ/mol)
CS(=O)(=O)c1ccc(O)o1: 183
2-methylsulfonyloxyfuran (CS(=O)(=O)Oc1ccco1): 173
C[S@@](=O)C(=C=O)CC(=O)O: 171
O=C(O)[C@H]1COC(=O)[C@@H]1S: 0

C11H12O3 (±1 kJ/mol):

O=C1O[C@@H](CO)C[C@@H]1c1ccccc1: 3
O=C1O[C@@H](CO)C[C@H]1c1ccccc1: 0

C14H20N6O2 (±4 kJ/mol):

CO[C@@H](CC[C@@H]1CCNC1)c1ccc(Cc2nnno2)nn1: 331
CCO[C@@H]1NC[C@@H](CC)[C@@H]1NC(=O)c1cnc2cn[nH]c2n1: 0

C13H15N (±1 kJ/mol):

Cc1ccc([C@@H]2CC[C@@H]2CC#N)cc1: 6
Cc1ccc([C@@H]2CC[C@H]2CC#N)cc1: 0

C5H8ClNOS (±1.7 kJ/mol):

O/N=C/[C@@]1(Cl)CCCS1: 54
O[C@@H]1CSC[C@@H]2N[C@]12Cl: 0

C14H18O2 (±3 kJ/mol):

COc1ccc([C@@H](CC=O)CC2CC2)cc1: 158
C=CC[C@@H](CC=O)Cc1ccc(OC)cc1: 128
C=C(C)C[C@@H](CC=O)c1ccc(OC)cc1: 121
COC[C@@H]1CC[C@H](Cc2ccccc2)C1=O: 45
CC[C@@H]1CC[C@@H](c2ccc(OC)cc2)C1=O: 37
CC(=O)C[C@@H](CC=O)CCc1ccccc1: 21
CC(=O)[C@@H]1CCC[C@H](Cc2ccccc2)O1: 8
Cc1ccc([C@@H]2CC[C@@H](CCO)C2=O)cc1: 0

C10H11NO3S (±3 kJ/mol):

CSC/C(O)=C/c1ccc([N+](=O)[O-])cc1: 290
CS(=O)(=O)/C=C/C(=O)Cc1ccncc1: 132
C[S@@](=O)[C@H]1C(=O)OC[C@@H]1c1ccncc1: 76
CS(=O)(=O)[C@@H](O)Cc1ccc(C#N)cc1: 56
C=Cc1ccc(S(C)(=O)=O)cc1C(N)=O: 36
O=C(O)CCOC(=S)Cc1ccncc1: 0

C19H33FS2 (±1.3 kJ/mol):

C[C@@H]1CCC[C@@H]2SCC[C@H](C[C@@H]3CCCCC[C@H]3F)[C@@H]2CS1: 9
C[C@@H]1CCC[C@@H]2SCC[C@@H](C[C@@H]3CCCCC[C@H]3F)[C@@H]2CS1: 6
C[C@@H]1CCC[C@@H]2SCC[C@@H](C[C@@H]3CCCCC[C@H]3F)[C@H]2CS1: 4
C[C@@H]1CCC[C@@H]2SCC[C@@H](C[C@H]3CCCCC[C@H]3F)[C@@H]2CS1: 0